## Enthalpies of homolysis (computed, gas phase, 298.15 K, machine-learned potential, ±2 kJ/mol)

### COC(O)C(O)C=O

bond: radicals formed | enthalpy of homolysis (kJ/mol)
C-C: CO[CH]O + O=C[CH]O | 294.7
C-C: COC(O)[CH]O + formyl radical, [CH]=O | 333.9
C-H: COC(O)[C](O)C=O + hydrogen atom, [H] | 343.9
C-O: methyl radical, [CH3] + [O]C(O)C(O)C=O | 354.8
C-O: methoxy radical, C[O] + O=CC(O)[CH]O | 373.0
C-O: COC(O)[CH]C=O + hydroxyl radical, [OH] | 378.9
C-H: COC(O)C(O)[C]=O + hydrogen atom, [H] | 381.3
C-H: CO[C](O)C(O)C=O + hydrogen atom, [H] | 398.9
C-H: [CH2]OC(O)C(O)C=O + hydrogen atom, [H] | 410.8
C-O: CO[CH]C(O)C=O + hydroxyl radical, [OH] | 418.3
O-H: COC([O])C(O)C=O + hydrogen atom, [H] | 449.5
O-H: COC(O)C([O])C=O + hydrogen atom, [H] | 458.5

### CP(C)C(O)C(O)C=O

C-C: CP(C)[CH]O + O=C[CH]O | 271.2
C-P: C[P]C + O=CC(O)[CH]O | 280.6
C-P: methyl radical, [CH3] + C[P]C(O)C(O)C=O | 315.9
C-H: CP(C)C(O)[C](O)C=O + hydrogen atom, [H] | 330.6
C-C: CP(C)C(O)[CH]O + formyl radical, [CH]=O | 334.8
C-O: CP(C)C(O)[CH]C=O + hydroxyl radical, [OH] | 366.4
C-H: CP(C)[C](O)C(O)C=O + hydrogen atom, [H] | 373.5
C-O: CP(C)[CH]C(O)C=O + hydroxyl radical, [OH] | 377.6
C-H: CP(C)C(O)C(O)[C]=O + hydrogen atom, [H] | 385.9
O-H: CP(C)C([O])C(O)C=O + hydrogen atom, [H] | 410.4
C-H: [CH2]P(C)C(O)C(O)C=O + hydrogen atom, [H] | 411.6
O-H: CP(C)C(O)C([O])C=O + hydrogen atom, [H] | 459.2

### CSC(O)C(O)C=O

C-C: CS[CH]O + O=C[CH]O | 271.8
C-S: C[S] + O=CC(O)[CH]O | 289.0
C-S: methyl radical, [CH3] + O=CC(O)C(O)[S] | 314.6
C-C: CSC(O)[CH]O + formyl radical, [CH]=O | 331.7
C-H: CSC(O)[C](O)C=O + hydrogen atom, [H] | 338.1
C-O: CSC(O)[CH]C=O + hydroxyl radical, [OH] | 365.9
C-O: CS[CH]C(O)C=O + hydroxyl radical, [OH] | 376.4
C-H: CS[C](O)C(O)C=O + hydrogen atom, [H] | 378.9
C-H: CSC(O)C(O)[C]=O + hydrogen atom, [H] | 385.0
C-H: [CH2]SC(O)C(O)C=O + hydrogen atom, [H] | 397.1
O-H: CSC([O])C(O)C=O + hydrogen atom, [H] | 432.9
O-H: CSC(O)C([O])C=O + hydrogen atom, [H] | 453.7

### NC(=O)C(O)C(O)C=O

C-C: NC(=O)[CH]O + O=C[CH]O | 253.3
C-H: NC(=O)C(O)[C](O)C=O + hydrogen atom, [H] | 328.2
C-C: NC(=O)C(O)[CH]O + formyl radical, [CH]=O | 345.0
C-H: NC(=O)[C](O)C(O)C=O + hydrogen atom, [H] | 363.1
C-C: N[C]=O + O=CC(O)[CH]O | 363.2
C-O: NC(=O)C(O)[CH]C=O + hydroxyl radical, [OH] | 369.5
C-H: NC(=O)C(O)C(O)[C]=O + hydrogen atom, [H] | 389.8
C-O: NC(=O)[CH]C(O)C=O + hydroxyl radical, [OH] | 396.4
C-N: amino radical, [NH2] + O=[C]C(O)C(O)C=O | 439.8
O-H: NC(=O)C([O])C(O)C=O + hydrogen atom, [H] | 458.1
O-H: NC(=O)C(O)C([O])C=O + hydrogen atom, [H] | 464.7
N-H: [NH]C(=O)C(O)C(O)C=O + hydrogen atom, [H] | 484.5

### NCC(O)C(O)C=O

C-C: NC[CH]O + O=C[CH]O | 283.7
C-H: NCC(O)[C](O)C=O + hydrogen atom, [H] | 332.4
C-C: NCC(O)[CH]O + formyl radical, [CH]=O | 337.0
C-C: [CH2]N + O=CC(O)[CH]O | 340.3
C-N: amino radical, [NH2] + [CH2]C(O)C(O)C=O | 369.5
C-O: NCC(O)[CH]C=O + hydroxyl radical, [OH] | 374.9
C-H: NCC(O)C(O)[C]=O + hydrogen atom, [H] | 391.0
C-H: N[CH]C(O)C(O)C=O + hydrogen atom, [H] | 394.1
C-H: NC[C](O)C(O)C=O + hydrogen atom, [H] | 394.4
C-O: NC[CH]C(O)C=O + hydroxyl radical, [OH] | 414.0
N-H: [NH]CC(O)C(O)C=O + hydrogen atom, [H] | 421.5
O-H: NCC([O])C(O)C=O + hydrogen atom, [H] | 451.6
O-H: NCC(O)C([O])C=O + hydrogen atom, [H] | 452.5

### O=CC(O)C(O)B(O)O

C-C: O=C[CH]O + O[CH]B(O)O | 252.1
C-H: O=C[C](O)C(O)B(O)O + hydrogen atom, [H] | 335.8
C-C: formyl radical, [CH]=O + O[CH]C(O)B(O)O | 342.3
C-H: O=CC(O)[C](O)B(O)O + hydrogen atom, [H] | 350.5
C-O: O=C[CH]C(O)B(O)O + hydroxyl radical, [OH] | 360.2
C-O: O=CC(O)[CH]B(O)O + hydroxyl radical, [OH] | 371.7
C-H: O=[C]C(O)C(O)B(O)O + hydrogen atom, [H] | 383.4
C-B: O=CC(O)[CH]O + O[B]O | 416.0
O-H: [O]C(B(O)O)C(O)C=O + hydrogen atom, [H] | 428.3
O-H: [O]C(C=O)C(O)B(O)O + hydrogen atom, [H] | 462.6
O-H: [O]B(O)C(O)C(O)C=O + hydrogen atom, [H] | 483.5
B-O: O=CC(O)C(O)[B]O + hydroxyl radical, [OH] | 633.7